**Computed geometry (isolated molecules, Å, at the energy minimum)**

**COCN([C@H]1C[C@H]2C[C@H](C(F)(F)F)[C@@H]2N1)[C@H]1CCCCCS1, C15H25F3N2OS**

47
C15H25F3N2OS
H 4.338 0.989 2.822
C 2.936 1.720 -0.264
H 2.001 -1.411 1.828
H 3.996 2.739 1.274
C 1.029 -0.236 0.313
C -2.091 -0.401 0.276
C -1.066 -0.985 -0.774
H 1.601 -2.782 0.172
H 2.232 0.411 3.508
N 0.243 -1.299 -0.263
C -3.607 1.859 -0.732
F -4.450 2.681 -3.583
F -2.625 1.835 -4.359
C 0.130 -4.400 1.545
C -2.780 2.131 -2.042
H 4.956 1.534 0.439
H 0.175 -3.288 -0.760
H -2.635 -1.213 0.752
H -2.409 3.145 -2.176
C 0.520 -2.644 0.056
C -3.477 1.788 -3.328
N -0.994 -0.006 -1.921
H 1.204 -4.572 1.678
C -2.866 0.496 -0.664
H 0.431 0.678 0.275
H 2.025 2.240 0.038
H 4.027 -0.268 1.649
C 1.434 -0.480 1.762
H -1.564 0.167 1.045
C 3.703 0.722 1.976
H -3.320 2.563 0.047
C 3.968 1.728 0.858
H -4.689 1.836 -0.828
C 2.244 0.627 2.439
H -0.229 -5.056 0.746
H 3.322 2.244 -1.138
S 2.428 0.082 -0.843
H -0.022 0.193 -2.122
F -4.055 0.582 -3.350
H -1.168 1.758 -0.760
H -0.386 -4.647 2.467
C -1.751 1.123 -1.446
O -0.139 -3.047 1.257
H -1.468 -1.926 -1.152
H 1.741 1.592 2.323
H -3.399 -0.155 -1.357
H 0.507 -0.648 2.316

Rotational constants (GHz): 0.382, 0.141, 0.118

**C=C[C@H](CO)S/C=C/C(=C)C, C9H14OS**

25
C9H14OS
H -2.477 -3.436 2.293
H 1.117 -0.750 -2.864
C -1.153 -1.994 1.491
H 2.613 1.369 -1.924
S 2.036 -0.377 -0.507
H 0.450 -2.651 0.180
H -1.138 -4.086 1.195
C 0.009 -1.773 0.637
H 0.402 1.957 -2.910
C 0.556 -0.569 0.406
C -1.805 -0.810 2.143
H 0.147 0.337 0.837
H -0.370 0.776 -1.842
H -1.103 -0.287 2.793
C -1.616 -3.240 1.670
C 1.494 2.305 -0.379
H -2.149 -0.094 1.394
H 2.347 2.506 0.259
H -0.503 2.852 -0.828
C 0.377 3.016 -0.222
C 1.687 1.201 -1.369
C 0.556 1.023 -2.371
O 0.861 0.047 -3.341
H 0.323 3.799 0.521
H -2.659 -1.122 2.737

Rotational constants (GHz): 1.354, 0.510, 0.451

**COCOC(=O)NCF, C4H8FNO3**

17
C4H8FNO3
C -0.552 1.975 1.776
C 0.659 -0.937 -2.339
H 1.984 -1.483 0.579
H -2.315 1.093 1.087
H 0.022 -1.822 -2.322
H 0.034 -0.051 -2.222
C 1.142 -1.276 -0.070
H 0.416 -2.089 -0.083
H 1.193 -0.880 -3.281
F -0.432 1.521 3.084
N -1.316 1.087 0.984
O 0.507 -0.121 0.505
O -1.546 -0.933 -0.024
O 1.647 -1.007 -1.320
H -1.054 2.937 1.821
C -0.837 -0.082 0.451
H 0.449 2.068 1.372

Rotational constants (GHz): 3.307, 0.867, 0.785

**C=C(C)[C@H]1OCOO1, C5H8O3**

16
C5H8O3
C 1.815 -1.505 -0.195
H 0.765 1.607 -0.905
H 2.223 -2.388 -0.680
O 0.672 -1.043 -0.879
C -2.221 0.693 -0.097
H -2.705 1.652 -0.216
C -0.894 0.593 -0.025
C 0.046 1.754 -0.099
H -2.852 -0.183 -0.039
H 2.550 -0.701 -0.108
O 1.357 -1.899 1.074
H -1.035 -1.557 0.141
H 0.607 1.853 0.829
H -0.500 2.677 -0.279
C -0.284 -0.765 0.134
O 0.457 -0.788 1.343

Rotational constants (GHz): 4.357, 1.486, 1.420

**CCO[C@]1([C@H](CO)OC)C[C@H](Br)c2c1cnn2C(F)(F)F, C12H16BrF3N2O3**

37
C12H16BrF3N2O3
H -1.852 -3.543 -0.631
H -1.711 1.149 1.718
H 2.642 0.823 -1.772
C -1.256 -3.440 0.274
C 0.913 0.558 2.150
F 4.793 -0.517 1.672
H -0.783 2.151 -0.382
H 0.337 -0.829 -2.199
Br 3.022 -1.596 -1.569
O -1.992 1.039 -1.627
C 4.278 0.635 1.268
F 4.693 0.867 0.028
C -0.295 0.079 -0.300
C -2.976 2.023 -1.875
H -1.927 -3.272 1.115
H 0.328 -2.192 1.040
N 2.855 0.607 1.268
H -3.281 1.907 -2.910
H 0.347 0.919 -2.201
H 0.402 -2.471 -0.702
F 4.724 1.587 2.062
C -0.278 -2.300 0.136
C -1.337 1.199 -0.392
H -3.843 1.889 -1.227
N 2.194 0.711 2.451
H -2.567 3.029 -1.734
H 0.187 0.611 2.943
C 1.999 0.356 0.242
C 2.076 0.090 -1.209
C 0.739 0.338 0.762
C 0.580 0.043 -1.599
C -2.301 1.219 0.797
O -3.294 0.226 0.736
H -0.719 -4.372 0.444
H -2.818 2.177 0.827
H -2.843 -0.585 0.477
O -1.036 -1.115 -0.084

Rotational constants (GHz): 0.370, 0.173, 0.150

**CCO[C@]1([C@@H](CO)OC)C[C@H](Br)c2c1cnn2C(F)(F)F, C12H16BrF3N2O3**

37
C12H16BrF3N2O3
H 3.667 -2.675 -1.321
C -3.725 0.193 -0.657
C 0.474 0.014 2.164
H -2.290 -0.918 1.798
O -1.862 -1.773 1.692
H -1.178 -2.852 0.116
C 0.035 0.790 -1.531
H -1.822 -1.114 -1.591
O -2.410 0.239 -0.138
C 0.725 1.530 0.582
F 2.973 3.212 2.296
H 2.338 -0.575 -1.415
N 0.965 1.083 2.770
C -0.146 -0.386 -0.509
H -2.900 -2.464 0.041
C -1.912 -2.076 0.312
H 0.256 -0.870 2.736
N 1.098 2.022 1.793
H 0.165 2.928 -0.974
F 1.129 3.757 3.235
H 2.249 -3.557 -0.741
F 1.414 4.129 1.130
H 0.623 0.453 -2.380
C 1.660 3.283 2.124
H 2.319 -1.251 0.214
C 0.297 0.253 0.778
O 0.585 -1.542 -0.873
H 2.261 -2.883 -2.374
H -4.238 1.079 -0.296
C 0.692 1.993 -0.819
C -1.608 -0.858 -0.546
C 2.579 -2.715 -1.347
H -0.943 1.101 -1.895
H -4.267 -0.693 -0.320
Br 2.506 2.366 -1.488
H -3.711 0.203 -1.751
C 2.001 -1.426 -0.817

Rotational constants (GHz): 0.319, 0.200, 0.164